**Reaction thermochemistry (calculated, isolated molecules, 298.15 K, ±0.019 to 0.05 eV)**

reaction: type, heat of reaction (eV), ΔG (eV)
O=[N+]([O-])c1cc(F)c(OC(F)(F)F)cn1 + O[N+](=O)[O-] ⇌ O=[N+]([O-])c1ncc(OC(F)(F)F)c(F)c1[N+](=O)[O-] + O: nitration of the aromatic ring with nitric acid, -0.516, -0.444
O=[N+]([O-])c1cc(F)c(OC(F)(F)F)cn1 + O[N+](=O)[O-] ⇌ O=[N+]([O-])c1cc(F)c(OC(F)(F)F)c([N+](=O)[O-])n1 + O: nitration of the aromatic ring with nitric acid, -0.804, -0.738
O=[N+]([O-])c1cc(F)c(OC(F)(F)F)cn1 + ClCl ⇌ O=[N+]([O-])c1ncc(OC(F)(F)F)c(F)c1Cl + Cl: chlorination of the aromatic ring, -0.878, -0.862
O=[N+]([O-])c1cc(F)c(OC(F)(F)F)cn1 + ClCl ⇌ O=[N+]([O-])c1cc(F)c(OC(F)(F)F)c(Cl)n1 + Cl: chlorination of the aromatic ring, -1.153, -1.110
C[Si](C)(C)CC(=N)OCCCl ⇌ C=COC(=N)C[Si](C)(C)C + Cl: loss of hydrogen chloride, 0.638, 0.139
C[Si](C)(C)CC(=N)OCCCl + ClCl ⇌ C[Si](C)(C)CC(=N)OC(Cl)CCl + Cl: chlorination of a saturated carbon, -1.313, -1.287
C[Si](C)(C)CC(=N)OCCCl + ClCl ⇌ C[Si](C)(C)C(Cl)C(=N)OCCCl + Cl: chlorination of a saturated carbon, -1.175, -1.137
C[Si](C)(C)CC(=N)OCCCl + O ⇌ C[Si](C)(C)CC(=N)OCCO + Cl: exchange of chlorine for hydroxyl, 0.188, 0.219
CC(C)CC(=O)c1cccc(S(C)(=O)=O)c1 + NO ⇌ CC(C)CC(=NO)c1cccc(S(C)(=O)=O)c1 + O: oxime formation, -0.467, -0.383
CC(C)CC(=O)c1cccc(S(C)(=O)=O)c1 + O[N+](=O)[O-] ⇌ CC(C)CC(=O)c1cccc(S(C)(=O)=O)c1[N+](=O)[O-] + O: nitration of the aromatic ring with nitric acid, -0.806, -0.721
CC(C)CC(=O)c1cccc(S(C)(=O)=O)c1 + C ⇌ CCC + CCC(=O)c1cccc(S(C)(=O)=O)c1: exchange of groups with methane, 0.182, 0.083
CC(C)CC(=O)c1cccc(S(C)(=O)=O)c1 + CO ⇌ COC(O)(CC(C)C)c1cccc(S(C)(=O)=O)c1: addition of methanol to the carbonyl group, -0.268, 0.330
CC(C)c1ccncc1-c1ccccc1 + ClCl ⇌ CC(C)c1ccncc1-c1cccc(Cl)c1 + Cl: chlorination of the aromatic ring, -1.276, -1.248
CC(C)c1ccncc1-c1ccccc1 + ClCl ⇌ CC(CCl)c1ccncc1-c1ccccc1 + Cl: chlorination of a saturated carbon, -1.225, -1.200
CC(C)c1ccncc1-c1ccccc1 + ClCl ⇌ CC(C)c1ccnc(Cl)c1-c1ccccc1 + Cl: chlorination of the aromatic ring, -1.308, -1.289
CC(C)c1ccncc1-c1ccccc1 + O[N+](=O)[O-] ⇌ CC(C)c1ccncc1-c1cccc([N+](=O)[O-])c1 + O: nitration of the aromatic ring with nitric acid, -1.318, -1.247
c1cc2conc2nn1 + O[N+](=O)[O-] ⇌ O=[N+]([O-])c1cnnc2nocc12 + O: nitration of the aromatic ring with nitric acid, -1.102, -1.046
c1cc2conc2nn1 + O[N+](=O)[O-] ⇌ O=[N+]([O-])c1cc2conc2nn1 + O: nitration of the aromatic ring with nitric acid, -1.049, -0.994
c1cc2conc2nn1 + ClCl ⇌ Clc1cnnc2nocc12 + Cl: chlorination of the aromatic ring, -1.219, -1.201
c1cc2conc2nn1 + ClCl ⇌ Clc1cc2conc2nn1 + Cl: chlorination of the aromatic ring, -1.184, -1.164
CC(O)C(O)Br + Cl ⇌ CC(O)C(O)Cl + Br: exchange of bromine for chlorine, 0.067, 0.066
CC(O)C(O)Br ⇌ CC(=O)C(O)Br + [H][H]: loss of hydrogen from the alcohol, 0.730, 0.312
CC(O)C(O)Br + ClCl ⇌ CC(O)C(O)(Cl)Br + Cl: chlorination of a saturated carbon, -1.160, -1.124
CC(O)C(O)Br ⇌ CC(O)C(=O)Br + [H][H]: loss of hydrogen from the alcohol, 0.671, 0.252
CSc1cc(N)on1 + O[N+](=O)[O-] ⇌ CSc1noc(N)c1[N+](=O)[O-] + O: nitration of the aromatic ring with nitric acid, -1.395, -1.337
CSc1cc(N)on1 + ClCl ⇌ CSc1noc(N)c1Cl + Cl: chlorination of the aromatic ring, -1.115, -1.097
CSc1cc(N)on1 + ClCl ⇌ Nc1cc(SCCl)no1 + Cl: chlorination of a saturated carbon, -1.085, -1.056
CSc1cc(N)on1 + OO ⇌ CS(=O)c1cc(N)on1 + O: oxidation of the sulfur atom with hydrogen peroxide, -2.010, -1.950
CSC1CCN(NC(C)=O)CC1 + O ⇌ CC(=O)O + CSC1CCN(N)CC1: hydrolysis of the C(=O)-N bond, 0.170, 0.109
CSC1CCN(NC(C)=O)CC1 + ClCl ⇌ CSC1CCN(NC(=O)CCl)CC1 + Cl: chlorination of a saturated carbon, -1.118, -1.061
CSC1CCN(NC(C)=O)CC1 + OO ⇌ CC(=O)NN1CCC(S(C)=O)CC1 + O: oxidation of the sulfur atom with hydrogen peroxide, -2.252, -2.177
CSC1CCN(NC(C)=O)CC1 + C ⇌ CC + CSC1CCN(NC=O)CC1: exchange of groups with methane, 0.395, 0.375
COC(Cc1ccc(OC)cc1)=NCOC(C)=O + O[N+](=O)[O-] ⇌ COC(Cc1ccc(OC)c([N+](=O)[O-])c1)=NCOC(C)=O + O: nitration of the aromatic ring with nitric acid, -0.991, -0.932
COC(Cc1ccc(OC)cc1)=NCOC(C)=O + ClCl ⇌ COC(Cc1ccc(OCCl)cc1)=NCOC(C)=O + Cl: chlorination of a saturated carbon, -1.292, -1.240
COC(Cc1ccc(OC)cc1)=NCOC(C)=O + C ⇌ COC(C)=NCOC(C)=O + COc1ccc(C)cc1: exchange of groups with methane, 0.109, -0.062
COC(Cc1ccc(OC)cc1)=NCOC(C)=O + ClCl ⇌ COC(Cc1ccc(OC)c(Cl)c1)=NCOC(C)=O + Cl: chlorination of the aromatic ring, -1.208, -1.170
C=CC(OCC=CC(F)(F)F)c1ccccc1 + BrBr ⇌ FC(F)(F)C=CCOC(c1ccccc1)C(Br)CBr: addition of bromine to the C=C bond, -1.265, -0.714
C=CC(OCC=CC(F)(F)F)c1ccccc1 + [H][H] ⇌ C=CC(OCCCC(F)(F)F)c1ccccc1: hydrogenation of the C=C bond, -1.416, -1.029
C=CC(OCC=CC(F)(F)F)c1ccccc1 + Br ⇌ CC(Br)C(OCC=CC(F)(F)F)c1ccccc1: addition of hydrogen bromide to the C=C bond, -0.859, -0.362
C=CC(OCC=CC(F)(F)F)c1ccccc1 + C ⇌ C=CC + FC(F)(F)C=CCOCc1ccccc1: exchange of groups with methane, 0.223, 0.126
Cc1ccc(C2C3CC32)cc1 + ClCl ⇌ Cc1ccc(C2C3C(Cl)C23)cc1 + Cl: chlorination of a saturated carbon, -1.314, -1.296
Cc1ccc(C2C3CC32)cc1 + [H][H] ⇌ Cc1ccc(CC2CC2)cc1: opening of the three-membered ring with hydrogen, -1.984, -1.639
Cc1ccc(C2C3CC32)cc1 + O[N+](=O)[O-] ⇌ Cc1ccc(C2C3CC32)cc1[N+](=O)[O-] + O: nitration of the aromatic ring with nitric acid, -1.323, -1.224
Cc1ccc(C2C3CC32)cc1 + ClCl ⇌ Cc1ccc(C2C3CC32)cc1Cl + Cl: chlorination of the aromatic ring, -1.374, -1.323
CS(=O)(=O)COc1ccccc1 + ClCl ⇌ CS(=O)(=O)COc1ccc(Cl)cc1 + Cl: chlorination of the aromatic ring, -1.246, -1.221
CS(=O)(=O)COc1ccccc1 + O[N+](=O)[O-] ⇌ CS(=O)(=O)COc1cccc([N+](=O)[O-])c1 + O: nitration of the aromatic ring with nitric acid, -1.290, -1.219
CS(=O)(=O)COc1ccccc1 + O[N+](=O)[O-] ⇌ CS(=O)(=O)COc1ccccc1[N+](=O)[O-] + O: nitration of the aromatic ring with nitric acid, -1.109, -1.044
CS(=O)(=O)COc1ccccc1 + ClCl ⇌ CS(=O)(=O)C(Cl)Oc1ccccc1 + Cl: chlorination of a saturated carbon, -1.176, -1.155